Computed effects of one substituent (isolated molecules, 298.15 K, from a machine-learned potential, ±0.5 kcal/mol):

**Bond dissociation enthalpy**

substituent: molecule, product, bond dissociation enthalpy (kcal/mol)
dimethylamino: CN(C)CCCCCO, CN(C)CCC[CH]CO + [H], 95.7
methoxy: COCCCCCO, COCCC[CH]CO + [H], 97.2
mercapto: OCCCCCS, OC[CH]CCCS + [H], 99.3
nitro: O=[N+]([O-])CCCCCO, O=[N+]([O-])CCC[CH]CO + [H], 99.5
cyano: N#CCCCCCO, N#CCCC[CH]CO + [H], 99.5

**Proton affinity**

substituent: molecule, product, proton affinity (kcal/mol)
H: CC(=O)SCC1CC1, CC(=O)[SH+]CC1CC1, 191.9
methylthio: CSCC(=O)SCC1CC1, CSCC(=O)[SH+]CC1CC1, 195.8
2-furyl: O=C(Cc1ccco1)SCC1CC1, O=C(Cc1ccco1)[SH+]CC1CC1, 196.4
amino: NCC(=O)SCC1CC1, NCC(=O)[SH+]CC1CC1, 197.7
methoxymethyl: COCCC(=O)SCC1CC1, COCCC(=O)[SH+]CC1CC1, 199.5

cyano: N#Cc1ncccc1F, N#Cc1[nH+]cccc1F, 202.8
fluoro: Fc1cccnc1F, Fc1ccc[nH+]c1F, 204.7
chloro: Fc1cccnc1Cl, Fc1ccc[nH+]c1Cl, 210.2
formyl: O=Cc1ncccc1F, O=Cc1[nH+]cccc1F, 215.0
H: Fc1cccnc1 (3-fluoropyridine), Fc1ccc[nH+]c1, 215.7